## Deprotonation enthalpies (computed, gas phase, 298.15 K, ±2 kJ/mol)

### Oc1cccc(CCc2ccccc2)c1

ion formed                atom  deprotonation enthalpy (kJ/mol)
[O-]c1cccc(CCc2ccccc2)c1  O     1453.7

### OC(CF)CBr

ion formed    atom  deprotonation enthalpy (kJ/mol)
[O-]C(CF)CBr  O     1502.1

### O=CC1CCCCN1

ion formed      atom  deprotonation enthalpy (kJ/mol)
O=C[C-]1CCCCN1  C     1505.9
O=CC1CCCC[N-]1  N     1581.7

### CC(=O)CNC(=O)CS(C)(=O)=O

ion formed                     atom  deprotonation enthalpy (kJ/mol)
CC(=O)CNC(=O)[CH-]S(C)(=O)=O   C     1420.4
CC(=O)C[N-]C(=O)CS(C)(=O)=O    N     1420.5
CC(=O)[CH-]NC(=O)CS(C)(=O)=O   C     1451.8
[CH2-]C(=O)CNC(=O)CS(C)(=O)=O  C     1469.7
[CH2-]S(=O)(=O)CC(=O)NCC(C)=O  C     1476.5

### C#CCC(=O)Nc1cccc(N(C)C)c1

ion formed                    atom  deprotonation enthalpy (kJ/mol)
C#CCC(=O)[N-]c1cccc(N(C)C)c1  N     1459.9
[C-]#CCC(=O)Nc1cccc(N(C)C)c1  C     1522.0

### COC(=O)C1CCN(C=O)CC1

ion formed               atom  deprotonation enthalpy (kJ/mol)
COC(=O)[C-]1CCN(C=O)CC1  C     1512.8